# Reaction energies, calculated (gas phase, 298.15 K, machine-learned potential, ±0.04 eV)

reaction: type, heat of reaction (eV)
Cc1ccc(CC(CN)[Si](C)(C)C)cc1 + O[N+](=O)[O-] = Cc1ccc(CC(CN)[Si](C)(C)C)c([N+](=O)[O-])c1 + O: nitration of the aromatic ring with nitric acid, -1.266
Cc1ccc(CC(CN)[Si](C)(C)C)cc1 + C = CN + Cc1ccc(CC(C)[Si](C)(C)C)cc1: exchange of groups with methane, 0.221
Cc1ccc(CC(CN)[Si](C)(C)C)cc1 + O[N+](=O)[O-] = Cc1ccc(CC(CN)[Si](C)(C)C)cc1[N+](=O)[O-] + O: nitration of the aromatic ring with nitric acid, -1.276
Cc1ccc(CC(CN)[Si](C)(C)C)cc1 + ClCl = Cc1ccc(CC(CN)[Si](C)(C)C)c(Cl)c1 + Cl: chlorination of the aromatic ring, -1.324
Cc1ccc(CC(CN)[Si](C)(C)C)cc1 + ClCl = Cc1ccc(CC(CN)[Si](C)(C)CCl)cc1 + Cl: chlorination of a saturated carbon, -1.121
Cc1ccc(CC(CN)[Si](C)(C)C)cc1 + ClCl = Cc1ccc(CC(CN)[Si](C)(C)C)cc1Cl + Cl: chlorination of the aromatic ring, -1.330
Cc1ccc(CC(CN)[Si](C)(C)C)cc1 + ClCl = Cc1ccc(CC(Cl)(CN)[Si](C)(C)C)cc1 + Cl: chlorination of a saturated carbon, -1.431